Geometry (calculated, gas phase, Å, at the energy minimum):

O=C(O)C1=CCC[C@@H]1c1ccc(Cl)cc1, C12H11ClO2:

Rotational constants (GHz): 0.975, 0.300, 0.262

26
O=C(O)C1=CCC[C@@H]1c1ccc(Cl)cc1 C12H11ClO2
C -0.94 -1.12 0.66
H 0.13 -1.95 -2.30
H 0.84 1.28 2.24
H -0.97 -1.68 -0.26
C 0.19 2.29 -1.16
Cl -3.09 -0.91 4.01
H 1.49 -2.09 -0.31
H 1.94 0.62 0.30
C 1.66 -1.19 -0.90
H -0.61 3.73 -2.01
C 1.13 0.08 -0.18
C 0.07 -0.18 0.88
H 2.73 -1.09 -1.05
H -0.88 0.87 3.97
H -2.70 -2.08 1.46
C 0.57 0.88 -1.33
O 0.40 2.93 -0.16
O -0.42 2.81 -2.24
C 0.46 0.16 -2.45
C 0.96 -1.24 -2.27
C -0.89 0.32 3.04
C -1.92 -1.35 1.62
H 1.64 -1.53 -3.07
C 0.08 0.53 2.07
C -1.88 -0.63 2.81
H 0.04 0.54 -3.37

O=C(O)[C@@H]1C=CCC1, C6H8O2:

Rotational constants (GHz): 3.936, 1.668, 1.417

16
O=C(O)[C@@H]1C=CCC1 C6H8O2
H 0.95 -0.81 -2.49
H 0.55 -1.71 1.26
H -0.87 3.26 0.80
C 1.05 0.38 -0.71
C -0.29 -1.56 -0.73
H -1.11 -1.11 1.26
H -0.02 -2.61 -0.84
H 1.69 1.19 -1.03
C 0.66 -0.65 -1.46
H -1.30 -1.44 -1.11
H 1.12 0.56 1.45
O -1.86 1.22 0.68
O -0.13 2.64 0.80
C -0.67 1.40 0.72
C 0.40 0.34 0.66
C -0.17 -1.08 0.73

O=C(O)[C@@H]1CCC=C1C(F)F, C7H8F2O2:

Rotational constants (GHz): 1.424, 0.960, 0.657

19
O=C(O)[C@@H]1CCC=C1C(F)F C7H8F2O2
H -0.72 -0.69 2.79
F -2.55 1.73 -1.06
H 0.57 -1.71 1.09
H 2.43 -1.82 -2.07
O 0.19 -1.39 -2.05
H -1.62 0.32 -2.12
C -0.73 0.55 -0.15
H 0.15 0.84 2.67
C 0.69 0.04 -0.17
C -0.27 0.01 2.08
H -2.23 0.92 1.33
C -1.25 0.54 1.07
C -1.40 1.09 -1.38
F -0.57 2.01 -1.97
O 2.31 -1.19 -1.35
H 1.81 -0.58 1.62
C 0.81 -0.65 1.21
C 1.00 -0.90 -1.29
H 1.39 0.88 -0.24

O=C(O)[C@@H]1CCC=C1S, C6H8O2S:

Rotational constants (GHz): 1.665, 1.416, 0.870

17
O=C(O)[C@@H]1CCC=C1S C6H8O2S
H 2.07 0.26 1.02
O -0.68 1.93 -1.08
C 0.45 -1.58 -0.56
S -1.80 -1.90 0.99
H 2.55 -1.10 -0.84
H -2.57 -0.82 1.15
H 1.64 1.46 -0.21
H -0.16 0.56 1.73
C -0.95 1.34 -0.07
C 1.41 0.47 0.18
H 0.35 -2.57 -0.99
C -0.43 -1.05 0.30
O -2.16 1.44 0.53
H -2.68 2.04 -0.03
C 1.57 -0.63 -0.89
C -0.04 0.38 0.66
H 1.44 -0.23 -1.90

O=C(O)[C@@H]1CCC=C1c1ccc(Cl)cc1, C12H11ClO2:

Rotational constants (GHz): 1.235, 0.269, 0.239

26
O=C(O)[C@@H]1CCC=C1c1ccc(Cl)cc1 C12H11ClO2
H 0.87 1.46 2.06
H 4.27 0.01 -0.67
Cl 4.34 -2.21 -2.44
O -2.43 1.87 -0.90
C 3.03 -1.50 -1.56
C 2.22 0.17 -0.04
C 0.71 -1.45 -0.98
H -1.64 2.54 1.88
C -0.07 1.09 1.67
H -1.43 1.52 3.31
C -1.40 1.52 2.22
C 3.27 -0.40 -0.74
H -3.34 0.91 1.38
H 2.41 1.03 0.57
C -2.36 0.49 1.61
H -2.22 0.57 -2.74
H -0.28 -1.86 -1.09
H -2.49 -0.34 2.30
O -1.97 -0.02 -2.00
C -1.65 -0.04 0.35
C 1.76 -2.02 -1.68
H 1.58 -2.87 -2.33
C -2.07 0.73 -0.88
C 0.92 -0.35 -0.13
H -1.85 -1.10 0.18
C -0.18 0.24 0.64

O=C(O)[C@@H]1CCC=C1c1ccc(F)cc1, C12H11FO2:

Rotational constants (GHz): 1.119, 0.378, 0.313

26
O=C(O)[C@@H]1CCC=C1c1ccc(F)cc1 C12H11FO2
C 1.00 -1.36 0.00
H 1.61 3.66 0.34
C -1.59 1.51 0.19
C 0.73 3.05 0.30
C -0.35 0.87 0.30
C 1.64 -0.90 -1.29
H 1.76 -1.23 0.77
H -0.48 -3.18 1.86
H 1.27 -0.64 -3.10
O 0.78 -0.96 -2.33
C 0.51 -2.82 -0.06
C -0.52 3.64 0.22
C -0.26 -0.59 0.37
H -2.64 3.39 0.07
H -1.48 -3.56 0.47
H 1.78 1.19 0.41
F -0.61 4.98 0.17
O 2.77 -0.52 -1.41
H -2.14 -1.12 1.25
H 1.29 -3.52 0.24
C 0.80 1.66 0.34
C -1.68 2.89 0.16
H -2.49 0.91 0.12
C -0.73 -2.86 0.84
H 0.22 -3.05 -1.08
C -1.19 -1.44 0.84